# Conformers (calculated, gas phase, atoms numbered as in the SMILES, hydrogens last, from a machine-learned potential, ±0.4 kJ/mol)

## CC(=O)O[C@H]1CCN(C)C1

{"conformer": "1", "shape": "C1-C2-O4-C5 180°; C2-O4-C5-C6 175°", "delta_e_kj_per_mol": 0.0}
{"conformer": "2", "shape": "C1-C2-O4-C5 -179°; C2-O4-C5-C6 168°", "delta_e_kj_per_mol": 0.3}
{"conformer": "3", "shape": "C1-C2-O4-C5 -180°; C2-O4-C5-C6 74°", "delta_e_kj_per_mol": 0.7}
{"conformer": "4", "shape": "C1-C2-O4-C5 -179°; C2-O4-C5-C6 169°", "delta_e_kj_per_mol": 11.5}
{"conformer": "5", "shape": "C1-C2-O4-C5 180°; C2-O4-C5-C6 173°", "delta_e_kj_per_mol": 12.2}

## CC(=O)O[C@H]1CCN(C2CC2)C1

{"conformer": "1", "shape": "C1-C2-O4-C5 180°; C2-O4-C5-C6 174°; C7-N8-C9-C10 -84°", "delta_e_kj_per_mol": 0.0}
{"conformer": "2", "shape": "C1-C2-O4-C5 -180°; C2-O4-C5-C6 169°; C7-N8-C9-C10 86°", "delta_e_kj_per_mol": 0.3}
{"conformer": "3", "shape": "C1-C2-O4-C5 -180°; C2-O4-C5-C6 168°; C7-N8-C9-C10 86°", "delta_e_kj_per_mol": 0.4}
{"conformer": "4", "shape": "C1-C2-O4-C5 -179°; C2-O4-C5-C6 74°; C7-N8-C9-C10 155°", "delta_e_kj_per_mol": 0.5}
{"conformer": "5", "shape": "C1-C2-O4-C5 -180°; C2-O4-C5-C6 77°; C7-N8-C9-C10 -86°", "delta_e_kj_per_mol": 0.9}

## CC(=O)O[C@H]1CCN(CN)C1

{"conformer": "1", "shape": "C1-C2-O4-C5 179°; C2-O4-C5-C6 175°; C7-N8-C9-N10 -174°; N8-C9-N10-H22 -67°", "delta_e_kj_per_mol": 0.0}
{"conformer": "2", "shape": "C1-C2-O4-C5 179°; C2-O4-C5-C6 175°; C7-N8-C9-N10 -69°; N8-C9-N10-H22 67°", "delta_e_kj_per_mol": 0.2}
{"conformer": "3", "shape": "C1-C2-O4-C5 180°; C2-O4-C5-C6 169°; C7-N8-C9-N10 174°; N8-C9-N10-H22 67°", "delta_e_kj_per_mol": 0.3}
{"conformer": "4", "shape": "C1-C2-O4-C5 -180°; C2-O4-C5-C6 74°; C7-N8-C9-N10 173°; N8-C9-N10-H22 -51°", "delta_e_kj_per_mol": 0.8}
{"conformer": "5", "shape": "C1-C2-O4-C5 180°; C2-O4-C5-C6 78°; C7-N8-C9-N10 -68°; N8-C9-N10-H22 67°", "delta_e_kj_per_mol": 1.3}